Reaction energies, computed (isolated molecules, 298.15 K, ±0.03 eV)

reaction: type, ΔH (eV), Gibbs energy of reaction (eV), log10 K
CC(=O)Oc1csc(C#N)n1 + chlorine (ClCl) -> N#Cc1nc(OC(=O)CCl)cs1 + hydrogen chloride (Cl): chlorination of a saturated carbon, -0.955, -0.917, 15.5
CC(=O)Oc1csc(C#N)n1 + chlorine (ClCl) -> CC(=O)Oc1nc(C#N)sc1Cl + hydrogen chloride (Cl): chlorination of the aromatic ring, -0.965, -0.952, 16.1
CC(=O)Oc1csc(C(=O)O)n1 + methylamine (CN) -> CNC(=O)c1nc(OC(C)=O)cs1 + water (O): condensation of the acid with methylamine, -0.481, -0.468, 7.9
CC(=O)Oc1csc(C(=O)O)n1 + nitric acid (O[N+](=O)[O-]) -> CC(=O)Oc1nc(C(=O)O)sc1[N+](=O)[O-] + water (O): nitration of the aromatic ring with nitric acid, -0.841, -0.779, 13.2